Electron affinities of radicals (calculated, gas phase, 298.15 K, ±2 kJ/mol):

radical,anion,electron affinity (kJ/mol)
CC(C)(C)C1CC(=O)N([NH])C1,CC(C)(C)C1CC(=O)N([NH-])C1,90.4
CC(C)(C)C1[CH]C(=O)N(N)C1,CC(C)(C)C1[CH-]C(=O)N(N)C1,164.9
[CH2]C(=O)NC1CC(S)CCC1=O,[CH2-]C(=O)NC1CC(S)CCC1=O,172.5
CC(=O)N[C]1CC(S)CCC1=O,CC(=O)N[C-]1CC(S)CCC1=O,183.6
CC(=O)NC1CC(S)C[CH]C1=O,CC(=O)NC1CC(S)C[CH-]C1=O,226.9
CC(=O)NC1CC([S])CCC1=O,CC(=O)NC1CC([S-])CCC1=O,264.4
CC(=O)[N]C1CC(S)CCC1=O,CC(=O)[N-]C1CC(S)CCC1=O,306.9